Electron affinities of radicals (calculated, isolated molecules, 298.15 K, ±2 kJ/mol)

{"radical": "[O]CCC=CC(=O)CF", "anion": "O=C(C=CCC[O-])CF", "electron_affinity_kj_per_mol": 227}
{"radical": "O=C([CH]F)C=CCCO", "anion": "O=C(C=CCCO)[CH-]F", "electron_affinity_kj_per_mol": 235}
{"radical": "O=C([CH]c1ccc(C(F)(F)F)cc1)C=CCCl", "anion": "O=C(C=CCCl)[CH-]c1ccc(C(F)(F)F)cc1", "electron_affinity_kj_per_mol": 277}
{"radical": "O=C([CH]C1CC1)C=CCF", "anion": "O=C(C=CCF)[CH-]C1CC1", "electron_affinity_kj_per_mol": 192}